# Heats of reaction (calculated, gas phase, 298.15 K, ±0.03 eV)

reaction: type, ΔH (eV)
CC(=O)O (acetic acid) + CP(C)CO = CC(=O)OCP(C)C + O (water): reverse of the hydrolysis of the C(=O)-O bond, -0.201
CC(=O)OCP(C)CCl + Cl (hydrogen chloride) = CC(=O)OCP(C)C + ClCl (chlorine): reverse of the chlorination of a saturated carbon, 1.115
CC (ethane) + CP(C)COC=O = CC(=O)OCP(C)C + C (methane): reverse of the exchange of groups with methane, -0.444
CC(=O)OC(Cl)P(C)C + Cl (hydrogen chloride) = CC(=O)OCP(C)C + ClCl (chlorine): reverse of the chlorination of a saturated carbon, 1.267
CC(=O)O (acetic acid) + OCS = CC(=O)OCS + O (water): reverse of the hydrolysis of the C(=O)-O bond, -0.135
CC (ethane) + O=COCS = CC(=O)OCS + C (methane): reverse of the exchange of groups with methane, -0.449
O=C(CCl)OCS + Cl (hydrogen chloride) = CC(=O)OCS + ClCl (chlorine): reverse of the chlorination of a saturated carbon, 0.981
CC(=O)OC(S)Cl + Cl (hydrogen chloride) = CC(=O)OCS + ClCl (chlorine): reverse of the chlorination of a saturated carbon, 1.096
CC(=O)OC([SiH3])Cl + Cl (hydrogen chloride) = CC(=O)OC[SiH3] + ClCl (chlorine): reverse of the chlorination of a saturated carbon, 1.259
CC(=O)O (acetic acid) + OC[SiH3] = CC(=O)OC[SiH3] + O (water): reverse of the hydrolysis of the C(=O)-O bond, -0.207
CC (ethane) + O=COC[SiH3] = CC(=O)OC[SiH3] + C (methane): reverse of the exchange of groups with methane, -0.431
O=C(CCl)OC[SiH3] + Cl (hydrogen chloride) = CC(=O)OC[SiH3] + ClCl (chlorine): reverse of the chlorination of a saturated carbon, 0.990
CC(=O)OCC(=O)O + CO (methanol) = COC(=O)COC(C)=O + O (water): reverse of the hydrolysis of the C(=O)-O bond, -0.225
CC(=O)O (acetic acid) + COC(=O)CO = COC(=O)COC(C)=O + O (water): reverse of the hydrolysis of the C(=O)-O bond, -0.057
COC(=O)COC(=O)CCl + Cl (hydrogen chloride) = COC(=O)COC(C)=O + ClCl (chlorine): reverse of the chlorination of a saturated carbon, 0.989
2 COC(C)=O (methyl acetate) = COC(=O)COC(C)=O + C (methane): reverse of the exchange of groups with methane, -0.080
CC (ethane) + COC(=O)COC=O = COC(=O)COC(C)=O + C (methane): reverse of the exchange of groups with methane, -0.456
CC(=O)OCC(=O)OCCl + Cl (hydrogen chloride) = COC(=O)COC(C)=O + ClCl (chlorine): reverse of the chlorination of a saturated carbon, 1.139
CC(=O)OCSCCl + Cl (hydrogen chloride) = CSCOC(C)=O + ClCl (chlorine): reverse of the chlorination of a saturated carbon, 1.191
CSCOC(=O)CCl + Cl (hydrogen chloride) = CSCOC(C)=O + ClCl (chlorine): reverse of the chlorination of a saturated carbon, 0.996
CC(=O)O (acetic acid) + CSCO = CSCOC(C)=O + O (water): reverse of the hydrolysis of the C(=O)-O bond, -0.075
CC(=O)OCS(C)=O + O (water) = CSCOC(C)=O + OO (hydrogen peroxide): reverse of the oxidation of the sulfur atom with hydrogen peroxide, 2.124
CC (ethane) + CSCOC=O = CSCOC(C)=O + C (methane): reverse of the exchange of groups with methane, -0.462
C#CC(C)(Cl)OC(C)=O + Cl (hydrogen chloride) = C#CC(C)OC(C)=O + ClCl (chlorine): reverse of the chlorination of a saturated carbon, 1.106
C#CC(CCl)OC(C)=O + Cl (hydrogen chloride) = C#CC(C)OC(C)=O + ClCl (chlorine): reverse of the chlorination of a saturated carbon, 1.143
C#CC(C)OC=O + CC (ethane) = C#CC(C)OC(C)=O + C (methane): reverse of the exchange of groups with methane, -0.440
C=CC(C)OC(C)=O = C#CC(C)OC(C)=O + [H][H] (hydrogen): reverse of the hydrogenation of the C#C bond to C=C, 1.866
C#C (acetylene) + CC(=O)OC(C)C = C#CC(C)OC(C)=O + C (methane): reverse of the exchange of groups with methane, -0.098
C#CC(C)O + CC(=O)O (acetic acid) = C#CC(C)OC(C)=O + O (water): reverse of the hydrolysis of the C(=O)-O bond, -0.115
CC(=O)OC(C)C(C)C = C=C(C)C(C)OC(C)=O + [H][H] (hydrogen): reverse of the hydrogenation of the C=C bond, 1.284
CC(=O)OC(C)C(C)CBr = C=C(C)C(C)OC(C)=O + Br (hydrogen bromide): reverse of the addition of hydrogen bromide to the C=C bond, 0.699
C=CC(C)OC(C)=O + CC (ethane) = C=C(C)C(C)OC(C)=O + C (methane): reverse of the exchange of groups with methane, -0.253
C=C(C)COC(C)=O + CC (ethane) = C=C(C)C(C)OC(C)=O + C (methane): reverse of the exchange of groups with methane, -0.255
CC(=O)OC(C)C(C)(C)O = C=C(C)C(C)OC(C)=O + O (water): reverse of the addition of water to the C=C bond, 0.633
C=C(C)C(CCl)OC(C)=O + Cl (hydrogen chloride) = C=C(C)C(C)OC(C)=O + ClCl (chlorine): reverse of the chlorination of a saturated carbon, 1.186
C=C(C)C(C)O + CC(=O)O (acetic acid) = C=C(C)C(C)OC(C)=O + O (water): reverse of the hydrolysis of the C(=O)-O bond, -0.135
CC(=O)OC(C)C(C)(C)Cl = C=C(C)C(C)OC(C)=O + Cl (hydrogen chloride): reverse of the addition of hydrogen chloride to the C=C bond, 0.765
CC(=O)OC(C)CCCO = C=CCC(C)OC(C)=O + O (water): reverse of the addition of water to the C=C bond, 0.368
CC(=O)OC(C)CC(C)O = C=CCC(C)OC(C)=O + O (water): reverse of the addition of water to the C=C bond, 0.570
CC(=O)OC(C)CC1CC=CCC1 = C=CCC(C)OC(C)=O + C=CC=C (1,3-butadiene): reverse of the Diels-Alder reaction with 1,3-butadiene, 1.731
CCCC(C)OC(C)=O = C=CCC(C)OC(C)=O + [H][H] (hydrogen): reverse of the hydrogenation of the C=C bond, 1.317
CC(=O)OC(C)CC(C)Cl = C=CCC(C)OC(C)=O + Cl (hydrogen chloride): reverse of the addition of hydrogen chloride to the C=C bond, 0.792
C=CCC(C)O + CC(=O)O (acetic acid) = C=CCC(C)OC(C)=O + O (water): reverse of the hydrolysis of the C(=O)-O bond, -0.120
C=CCC(CCl)OC(C)=O + Cl (hydrogen chloride) = C=CCC(C)OC(C)=O + ClCl (chlorine): reverse of the chlorination of a saturated carbon, 1.195
CC(=O)OC(C)CC(Br)CBr = C=CCC(C)OC(C)=O + BrBr (bromine): reverse of the addition of bromine to the C=C bond, 1.251
CC(=O)O (acetic acid) + CC(O)B(O)O = CC(=O)OC(C)B(O)O + O (water): reverse of the hydrolysis of the C(=O)-O bond, -0.172
CC(=O)OC(CCl)B(O)O + Cl (hydrogen chloride) = CC(=O)OC(C)B(O)O + ClCl (chlorine): reverse of the chlorination of a saturated carbon, 1.212
CC (ethane) + CC(OC=O)B(O)O = CC(=O)OC(C)B(O)O + C (methane): reverse of the exchange of groups with methane, -0.439
CC (ethane) + CC(=O)OCB(O)O = CC(=O)OC(C)B(O)O + C (methane): reverse of the exchange of groups with methane, -0.235
CC(=O)OC(C)(Cl)B(O)O + Cl (hydrogen chloride) = CC(=O)OC(C)B(O)O + ClCl (chlorine): reverse of the chlorination of a saturated carbon, 1.412
CC(Br)OC(=O)CCl + Cl (hydrogen chloride) = CC(=O)OC(C)Br + ClCl (chlorine): reverse of the chlorination of a saturated carbon, 0.970
CC (ethane) + CC(Br)OC=O = CC(=O)OC(C)Br + C (methane): reverse of the exchange of groups with methane, -0.463
CC(=O)OC(Br)CCl + Cl (hydrogen chloride) = CC(=O)OC(C)Br + ClCl (chlorine): reverse of the chlorination of a saturated carbon, 1.142
C=COC(C)=O (vinyl acetate) + Br (hydrogen bromide) = CC(=O)OC(C)Br: reverse of the loss of hydrogen bromide, -0.807
CC(=O)OC(C)Cl + Br (hydrogen bromide) = CC(=O)OC(C)Br + Cl (hydrogen chloride): reverse of the exchange of bromine for chlorine, -0.054
CC(=O)O (acetic acid) + CC(O)Br = CC(=O)OC(C)Br + O (water): reverse of the hydrolysis of the C(=O)-O bond, -0.022
CC (ethane) + CC(=O)OCBr = CC(=O)OC(C)Br + C (methane): reverse of the exchange of groups with methane, -0.422
CC(=O)OC(C)N + Br (hydrogen bromide) = CC(=O)OC(C)Br + N (ammonia): reverse of the exchange of bromine for amino, 0.083
CC(=O)OC(C)(Cl)C(C)C + Cl (hydrogen chloride) = CC(=O)OC(C)C(C)C + ClCl (chlorine): reverse of the chlorination of a saturated carbon, 1.220
CC (ethane) + CCC(C)OC(C)=O = CC(=O)OC(C)C(C)C + C (methane): reverse of the exchange of groups with methane, -0.154
CC(=O)OC(CCl)C(C)C + Cl (hydrogen chloride) = CC(=O)OC(C)C(C)C + ClCl (chlorine): reverse of the chlorination of a saturated carbon, 1.203
CC(=O)OC(C)C + CCC (propane) = CC(=O)OC(C)C(C)C + C (methane): reverse of the exchange of groups with methane, -0.159
CC(=O)O (acetic acid) + CC(C)C(C)O = CC(=O)OC(C)C(C)C + O (water): reverse of the hydrolysis of the C(=O)-O bond, -0.193
CC(=O)O (acetic acid) + CC(O)C(F)F = CC(=O)OC(C)C(F)F + O (water): reverse of the hydrolysis of the C(=O)-O bond, -0.068
CC(=O)OC(CCl)C(F)F + Cl (hydrogen chloride) = CC(=O)OC(C)C(F)F + ClCl (chlorine): reverse of the chlorination of a saturated carbon, 1.114
CC(F)F + CCOC(C)=O (ethyl acetate) = CC(=O)OC(C)C(F)F + C (methane): reverse of the exchange of groups with methane, -0.098
CC(=O)OC(C)C(F)(F)Cl + Cl (hydrogen chloride) = CC(=O)OC(C)C(F)F + ClCl (chlorine): reverse of the chlorination of a saturated carbon, 1.262